## Calculated bonds broken and formed (gas phase, 298.15 K, bond dissociation enthalpies in kcal/mol, ±0.6 kcal/mol)

COC(=O)c1ccccc1C1CC1 + OO (hydrogen peroxide) -> COC(=O)O + Oc1ccccc1C1CC1
Broken: C-C in COC(=O)c1ccccc1C1CC1 104.1, O-O in OO (hydrogen peroxide) 50.1
Formed: C-O in COC(=O)O 111.9, C-O in Oc1ccccc1C1CC1 111.8
ΔH = 154.2 - 223.7 = -69.5 kcal/mol

CS(=O)(=O)c1cc(C=O)n[nH]1 + OO (hydrogen peroxide) -> CS(=O)(=O)O + O=Cc1cc(O)[nH]n1
Broken: S-C in CS(=O)(=O)c1cc(C=O)n[nH]1 86.2, O-O in OO (hydrogen peroxide) 50.1
Formed: S-O in CS(=O)(=O)O 90.4, C-O in O=Cc1cc(O)[nH]n1 116.5
ΔH = 136.3 - 206.9 = -70.6 kcal/mol